Bond strengths (computed, gas phase, 298.15 K, from a machine-learned potential, ±0.03 eV)

c1ccc(CCSCc2ccccc2)cc1:

| bond | radicals formed | bond dissociation enthalpy (eV) |
| --- | --- | --- |
| C-C | [c]1ccccc1 + [CH2]CSCc1ccccc1 | 4.464 |
| C-C | [CH2]c1ccccc1 + [CH2]SCc1ccccc1 | 3.129 |
| C-S | [CH2]Cc1ccccc1 + [S]Cc1ccccc1 | 3.350 |
| C-S | [S]CCc1ccccc1 + [CH2]c1ccccc1 | 2.765 |
| C-C | [CH2]SCCc1ccccc1 + [c]1ccccc1 | 4.215 |
| C-H | [c]1ccc(CCSCc2ccccc2)cc1 + [H] | 4.896 |
| C-H | [c]1cccc(CCSCc2ccccc2)c1 + [H] | 4.877 |
| C-H | [c]1ccccc1CCSCc1ccccc1 + [H] | 4.880 |
| C-H | [CH](CSCc1ccccc1)c1ccccc1 + [H] | 3.785 |
| C-H | [CH](Cc1ccccc1)SCc1ccccc1 + [H] | 4.068 |
| C-H | [CH](SCCc1ccccc1)c1ccccc1 + [H] | 3.721 |
| C-H | [c]1ccccc1CSCCc1ccccc1 + [H] | 4.900 |
| C-H | [c]1cccc(CSCCc2ccccc2)c1 + [H] | 4.877 |
| C-H | [c]1ccc(CSCCc2ccccc2)cc1 + [H] | 4.893 |

c1ccc(CCSCc2ccncc2)cc1:

| bond | radicals formed | bond dissociation enthalpy (eV) |
| --- | --- | --- |
| C-C | [c]1ccccc1 + [CH2]CSCc1ccncc1 | 4.474 |
| C-C | [CH2]c1ccccc1 + [CH2]SCc1ccncc1 | 3.148 |
| C-S | [CH2]Cc1ccccc1 + [S]Cc1ccncc1 | 3.366 |
| C-S | [S]CCc1ccccc1 + [CH2]c1ccncc1 | 2.799 |
| C-C | [CH2]SCCc1ccccc1 + [c]1ccncc1 | 4.207 |
| C-H | [c]1ccc(CCSCc2ccncc2)cc1 + [H] | 4.898 |
| C-H | [c]1cccc(CCSCc2ccncc2)c1 + [H] | 4.879 |
| C-H | [c]1ccccc1CCSCc1ccncc1 + [H] | 4.881 |
| C-H | [CH](CSCc1ccncc1)c1ccccc1 + [H] | 3.838 |
| C-H | [CH](Cc1ccccc1)SCc1ccncc1 + [H] | 4.111 |
| C-H | [CH](SCCc1ccccc1)c1ccncc1 + [H] | 3.670 |
| C-H | [c]1cnccc1CSCCc1ccccc1 + [H] | 4.935 |
| C-H | [c]1cc(CSCCc2ccccc2)ccn1 + [H] | 4.661 |

c1ccc(CSCC2CC2)cc1:

| bond | radicals formed | bond dissociation enthalpy (eV) |
| --- | --- | --- |
| C-C | [c]1ccccc1 + [CH2]SCC1CC1 | 4.182 |
| C-S | [CH2]c1ccccc1 + [S]CC1CC1 | 2.720 |
| C-S | [S]Cc1ccccc1 + [CH2]C1CC1 | 3.164 |
| C-C | [CH2]SCc1ccccc1 + [CH]1CC1 | 3.996 |
| C-H | [c]1ccc(CSCC2CC2)cc1 + [H] | 4.896 |
| C-H | [c]1cccc(CSCC2CC2)c1 + [H] | 4.880 |
| C-H | [c]1ccccc1CSCC1CC1 + [H] | 4.875 |
| C-H | [CH](SCC1CC1)c1ccccc1 + [H] | 3.663 |
| C-H | [CH](SCc1ccccc1)C1CC1 + [H] | 4.026 |
| C-H | c1ccc(CSC[C]2CC2)cc1 + [H] | 4.618 |
| C-H | [CH]1CC1CSCc1ccccc1 + [H] | 4.727 |